**Geometry and vibrations (calculated, isolated molecules, Å, at the energy minimum)**

C=C[C@H](COC)O/C=C/C(C)(C)C, C11H20O2

Harmonic vibrations (cm^-1): 32, 37, 59, 79, 108, 125, 142, 178, 209, 217, 238, 243, 285, 294, 318, 333, 342, 351, 383, 424, 457, 484, 491, 561, 642, 689, 803, 833, 874, 942, 948, 952, 960, 968, 972, 982, 1006, 1026, 1051, 1055, 1083, 1116, 1145, 1176, 1186, 1194, 1237, 1245, 1250, 1258, 1311, 1312, 1332, 1336, 1376, 1392, 1397, 1402, 1423, 1427, 1453, 1482, 1486, 1490, 1495, 1500, 1510, 1511, 1513, 1526, 1532, 1693, 1706, 2993, 2999, 3022, 3024, 3029, 3030, 3043, 3055, 3097, 3100, 3105, 3107, 3109, 3111, 3143, 3157, 3159, 3180, 3213, 3255
Zero-point energy: 7.967 eV
Entropy at 298.15 K (vibrations below 60 cm^-1 counted as 60): 525.8 J/(mol K)
Rotational constants (GHz): 1.045, 0.403, 0.322

33
C=C[C@H](COC)O/C=C/C(C)(C)C C11H20O2
C -1.7459 3.3293 -1.9958
C -0.5459 2.7563 -1.9555
C -0.2285 1.4854 -1.2321
C 0.3569 0.4485 -2.1836
O 1.6433 0.8863 -2.5546
C 2.2365 0.0121 -3.4872
O -1.4142 0.9750 -0.6495
C -1.2888 0.1298 0.4114
C -0.1719 -0.3228 0.9846
C -0.1289 -1.2448 2.1786
C 0.6243 -0.5391 3.3105
C -1.5162 -1.6402 2.6715
C 0.6437 -2.5081 1.7867
H -1.9004 4.2422 -2.5516
H -2.5889 2.8983 -1.4772
H 0.2948 3.1899 -2.4823
H 0.5113 1.6967 -0.4539
H 0.4079 -0.5269 -1.6886
H -0.2933 0.3577 -3.0613
H 2.3379 -0.9952 -3.0726
H 3.2216 0.4048 -3.7203
H 1.6432 -0.0450 -4.4045
H -2.2707 -0.1509 0.7623
H 0.7990 -0.0334 0.5985
H 0.0925 0.3571 3.6296
H 0.7312 -1.2033 4.1698
H 1.6229 -0.2443 2.9851
H -2.0930 -0.7677 2.9795
H -1.4235 -2.3012 3.5337
H -2.0759 -2.1711 1.9009
H 0.7553 -3.1710 2.6464
H 1.6409 -2.2542 1.4243
H 0.1228 -3.0506 0.9974

C=C[C@H](COC)O/C=C\C(C)(C)C, C11H20O2

Harmonic vibrations (cm^-1): 14, 35, 52, 69, 84, 102, 118, 176, 214, 230, 234, 260, 271, 288, 295, 304, 353, 371, 377, 396, 419, 475, 558, 575, 672, 717, 731, 776, 902, 928, 939, 948, 954, 954, 962, 965, 1003, 1020, 1058, 1059, 1088, 1134, 1145, 1164, 1186, 1196, 1237, 1246, 1248, 1275, 1283, 1305, 1306, 1319, 1362, 1395, 1398, 1419, 1433, 1442, 1466, 1481, 1484, 1494, 1497, 1501, 1505, 1507, 1512, 1521, 1529, 1693, 1706, 2981, 2995, 3021, 3022, 3024, 3028, 3039, 3051, 3095, 3098, 3101, 3105, 3125, 3128, 3143, 3143, 3155, 3159, 3179, 3239
Zero-point energy: 7.945 eV
Entropy at 298.15 K (vibrations below 60 cm^-1 counted as 60): 532.3 J/(mol K)
Rotational constants (GHz): 0.983, 0.463, 0.348

33
C=C[C@H](COC)O/C=C\C(C)(C)C C11H20O2
C -2.7637 0.2309 -3.1132
C -1.5094 0.0818 -2.6925
C -0.9283 0.8296 -1.5325
C 0.2151 1.7178 -1.9644
O 0.5992 2.5199 -0.8774
C 1.7235 3.3089 -1.1884
O -0.3848 -0.0757 -0.5725
C -1.3126 -0.7216 0.1910
C -0.9923 -1.3581 1.3189
C 0.3825 -1.4493 1.9449
C 0.2728 -2.2449 3.2442
C 0.9191 -0.0489 2.2597
C 1.3519 -2.1663 1.0005
H -3.4415 0.9150 -2.6191
H -3.1440 -0.3205 -3.9605
H -0.8417 -0.6165 -3.1852
H -1.6940 1.4501 -1.0571
H 1.0506 1.0886 -2.2970
H -0.1084 2.3371 -2.8096
H 1.9629 3.8921 -0.3044
H 2.5820 2.6840 -1.4514
H 1.5143 3.9870 -2.0218
H -2.3280 -0.7036 -0.1874
H -1.8132 -1.8556 1.8199
H 1.2470 -2.3245 3.7279
H -0.0947 -3.2543 3.0525
H -0.4133 -1.7590 3.9394
H 0.2608 0.4642 2.9615
H 1.9094 -0.1237 2.7136
H 0.9924 0.5550 1.3570
H 1.4532 -1.6204 0.0643
H 2.3370 -2.2469 1.4641
H 0.9965 -3.1722 0.7749

C=C[C@H](COC)O/C=C/C(C)C, C10H18O2

Harmonic vibrations (cm^-1): 34, 41, 55, 70, 86, 99, 121, 172, 221, 230, 237, 240, 275, 303, 324, 353, 378, 442, 458, 477, 539, 621, 713, 825, 875, 880, 929, 944, 959, 965, 972, 989, 1001, 1013, 1056, 1132, 1139, 1160, 1178, 1187, 1198, 1207, 1222, 1242, 1258, 1296, 1312, 1329, 1344, 1350, 1359, 1395, 1400, 1418, 1421, 1465, 1482, 1493, 1496, 1500, 1508, 1513, 1515, 1529, 1697, 1708, 2987, 2997, 3026, 3026, 3029, 3029, 3044, 3052, 3096, 3102, 3115, 3117, 3141, 3143, 3158, 3180, 3186, 3238
Zero-point energy: 7.192 eV
Entropy at 298.15 K (vibrations below 60 cm^-1 counted as 60): 514.0 J/(mol K)
Rotational constants (GHz): 1.825, 0.369, 0.347

30
C=C[C@H](COC)O/C=C/C(C)C C10H18O2
C 1.0134 2.3116 0.2321
C 0.1540 1.6326 0.9860
C -0.9700 0.8102 0.4374
C -2.3194 1.4753 0.6486
O -2.3614 2.6370 -0.1392
C -3.5790 3.3263 0.0193
O -1.0825 -0.4355 1.1171
C -0.1853 -1.4083 0.7987
C 0.8197 -1.3599 -0.0764
C 1.7046 -2.5420 -0.3450
C 3.1617 -2.2070 -0.0351
C 1.5611 -3.0002 -1.7952
H 1.7841 2.9281 0.6711
H 0.9585 2.2757 -0.8482
H 0.2105 1.6764 2.0682
H -0.8324 0.6432 -0.6350
H -3.1066 0.7726 0.3550
H -2.4542 1.7149 1.7105
H -3.7179 3.6482 1.0559
H -3.5414 4.1997 -0.6248
H -4.4289 2.7008 -0.2701
H -0.3967 -2.3040 1.3680
H 1.0416 -0.4532 -0.6249
H 1.3892 -3.3606 0.3083
H 3.8104 -3.0595 -0.2390
H 3.2858 -1.9179 1.0074
H 3.4983 -1.3747 -0.6562
H 0.5330 -3.2832 -2.0155
H 1.8409 -2.1939 -2.4758
H 2.2086 -3.8527 -2.0031